## Reaction thermochemistry (computed, gas phase, 298.15 K, ±0.5 to 1 kcal/mol)

reaction: ΔH (kcal/mol), Gibbs energy of reaction (kcal/mol)
C=CC=CC(=O)CN + hydrogen ([H][H]) ⇌ C=CCCC(=O)CN: -23.2, -14.7
C=CC1CCC(=O)C(C)C1 + chlorine (ClCl) ⇌ C=CC1CCC(=O)C(C)(Cl)C1 + hydrogen chloride (Cl): -31.1, -30.1
CS(=O)(=O)C1C=CC=CC1=O + bromine (BrBr) ⇌ CS(=O)(=O)C1C=CC(Br)C(Br)C1=O: -18.3, -6.6
CC(CCF)OC(=O)CS + chlorine (ClCl) ⇌ CC(Cl)(CCF)OC(=O)CS + hydrogen chloride (Cl): -27.8, -26.4
CSc1cccc(NC(=O)CS)c1 + water (O) ⇌ CSc1cccc(N)c1 + O=C(O)CS: 6.3, 3.7
CCCC(=O)NCC(C)(C)C + chlorine (ClCl) ⇌ CCCC(=O)NC(Cl)C(C)(C)C + hydrogen chloride (Cl): -30.9, -30.2
CN(C)C1(NC(=O)N(N)c2n[nH]nc2C#CF)CC1 + chlorine (ClCl) ⇌ CN(C)C1(NC(=O)N(N)c2n[nH]nc2C#CF)CC1Cl + hydrogen chloride (Cl): -28.2, -27.5
CC(C)(N)n1cncn1 + chlorine (ClCl) ⇌ CC(N)(CCl)n1cncn1 + hydrogen chloride (Cl): -28.3, -27.4
C=CCOC(=O)C(N)[N+](=O)[O-] + water (O) ⇌ CC(O)COC(=O)C(N)[N+](=O)[O-]: -13.0, -2.0
CCNC(=O)OCCc1ccccc1 + methane (C) ⇌ CCNC(=O)OCC + toluene (Cc1ccccc1): 3.0, -0.3
CC(=O)CC(N)CC(C)(C)C + hydrogen cyanide (C#N) ⇌ CC(C)(C)CC(N)CC(C)(O)C#N: -10.8, 1.9
NCC(=O)NCCF + methane (C) ⇌ CC(=O)NCCF + methylamine (CN): 6.1, 3.4